Conformers (calculated, isolated molecules, atoms numbered as in the SMILES, hydrogens last, machine-learned potential, ±0.4 kJ/mol):

NC[C@]1(/C=N/O)SCC[C@H]1O

| conformer | shape | energy above the lowest (kJ/mol) |
| --- | --- | --- |
| 1 | H12-N1-C2-C3 -161°; N1-C2-C3-C4 -65°; C2-C3-C4-N5 -10°; C4-N5-O6-H17 178°; C9-C10-O11-H23 175°; hydrogen bond O11-H···N1 2.09 Å | 0.00 |
| 2 | H12-N1-C2-C3 70°; N1-C2-C3-C4 -61°; C2-C3-C4-N5 118°; C4-N5-O6-H17 -180°; C9-C10-O11-H23 67°; hydrogen bond O11-H···N5 2.01 Å | 11.82 |
| 3 | H12-N1-C2-C3 70°; N1-C2-C3-C4 176°; C2-C3-C4-N5 116°; C4-N5-O6-H17 -180°; C9-C10-O11-H23 68°; hydrogen bond O11-H···N5 2.01 Å | 11.99 |
| 4 | H12-N1-C2-C3 72°; N1-C2-C3-C4 61°; C2-C3-C4-N5 112°; C4-N5-O6-H17 -180°; C9-C10-O11-H23 170°; hydrogen bond O11-H···N5 1.95 Å | 13.07 |
| 5 | H12-N1-C2-C3 -64°; N1-C2-C3-C4 59°; C2-C3-C4-N5 117°; C4-N5-O6-H17 -179°; C9-C10-O11-H23 67°; hydrogen bond O11-H···N5 2.01 Å | 16.38 |

NC[C@]1(/C=N\O)SCC[C@@H]1O

| conformer | shape | energy above the lowest (kJ/mol) |
| --- | --- | --- |
| 1 | H12-N1-C2-C3 175°; N1-C2-C3-C4 174°; C2-C3-C4-N5 -64°; C4-N5-O6-H17 -175°; C9-C10-O11-H23 -126°; hydrogen bond O11-H···N1 1.79 Å | 0.00 |
| 2 | H12-N1-C2-C3 -168°; N1-C2-C3-C4 -49°; C2-C3-C4-N5 -60°; C4-N5-O6-H17 -174°; C9-C10-O11-H23 -116°; hydrogen bond O11-H···N1 1.88 Å | 1.26 |
| 3 | H12-N1-C2-C3 62°; N1-C2-C3-C4 -86°; C2-C3-C4-N5 72°; C4-N5-O6-H17 177°; C9-C10-O11-H23 -180°; hydrogen bond N1-H···O6 2.09 Å; hydrogen bond O11-H···N1 2.00 Å | 6.20 |
| 4 | H12-N1-C2-C3 176°; N1-C2-C3-C4 171°; C2-C3-C4-N5 103°; C4-N5-O6-H17 180°; C9-C10-O11-H23 -145°; hydrogen bond O11-H···N1 1.84 Å | 10.50 |
| 5 | H12-N1-C2-C3 157°; N1-C2-C3-C4 -66°; C2-C3-C4-N5 -65°; C4-N5-O6-H17 -176°; C9-C10-O11-H23 -70° | 12.80 |

C=C/C=C/OCc1ccc(N)cc1

| conformer | shape | energy above the lowest (kJ/mol) |
| --- | --- | --- |
| 1 | C1-C2-C3-C4 180°; C3-C4-O5-C6 1°; C4-O5-C6-C7 179°; O5-C6-C7-C8 -74°; C9-C10-N11-H23 -157° | 0.00 |
| 2 | C1-C2-C3-C4 179°; C3-C4-O5-C6 -2°; C4-O5-C6-C7 73°; O5-C6-C7-C8 37°; C9-C10-N11-H23 -157° | 0.30 |
| 3 | C1-C2-C3-C4 -179°; C3-C4-O5-C6 -178°; C4-O5-C6-C7 -66°; O5-C6-C7-C8 -51°; C9-C10-N11-H23 26° | 4.48 |
| 4 | C1-C2-C3-C4 -180°; C3-C4-O5-C6 172°; C4-O5-C6-C7 178°; O5-C6-C7-C8 85°; C9-C10-N11-H23 26° | 8.03 |
| 5 | C1-C2-C3-C4 180°; C3-C4-O5-C6 175°; C4-O5-C6-C7 -179°; O5-C6-C7-C8 -125°; C9-C10-N11-H23 -27° | 8.76 |

C=C/C=C\OCc1ccc(N)cc1

| conformer | shape | energy above the lowest (kJ/mol) |
| --- | --- | --- |
| 1 | C1-C2-C3-C4 -179°; C3-C4-O5-C6 -172°; C4-O5-C6-C7 68°; O5-C6-C7-C8 38°; C9-C10-N11-H23 27° | 0.00 |
| 2 | C1-C2-C3-C4 -179°; C3-C4-O5-C6 -170°; C4-O5-C6-C7 -64°; O5-C6-C7-C8 -47°; C9-C10-N11-H23 27° | 0.03 |
| 3 | C1-C2-C3-C4 180°; C3-C4-O5-C6 179°; C4-O5-C6-C7 179°; O5-C6-C7-C8 91°; C9-C10-N11-H23 157° | 2.63 |
| 4 | C1-C2-C3-C4 -178°; C3-C4-O5-C6 -4°; C4-O5-C6-C7 -177°; O5-C6-C7-C8 57°; C9-C10-N11-H23 -158° | 14.52 |

c1ccc(CCCn2ccnc2Cc2nnn[nH]2)cc1

| conformer | shape | energy above the lowest (kJ/mol) |
| --- | --- | --- |
| 1 | C3-C4-C5-C6 -50°; C4-C5-C6-C7 -49°; C5-C6-C7-N8 -49°; C6-C7-N8-C9 -55°; N11-C12-C13-C14 19°; hydrogen bond N18-H···N11 2.03 Å | 0.00 |
| 2 | C3-C4-C5-C6 -117°; C4-C5-C6-C7 56°; C5-C6-C7-N8 56°; C6-C7-N8-C9 53°; N11-C12-C13-C14 -28°; hydrogen bond N18-H···N11 2.06 Å | 2.24 |
| 3 | C3-C4-C5-C6 135°; C4-C5-C6-C7 -68°; C5-C6-C7-N8 73°; C6-C7-N8-C9 70°; N11-C12-C13-C14 -31°; hydrogen bond N18-H···N11 2.06 Å | 2.95 |
| 4 | C3-C4-C5-C6 -106°; C4-C5-C6-C7 66°; C5-C6-C7-N8 -156°; C6-C7-N8-C9 -87°; N11-C12-C13-C14 26°; hydrogen bond N18-H···N11 2.08 Å | 7.79 |

CN(CC(C)(C)CC(F)F)c1nnco1

| conformer | shape | energy above the lowest (kJ/mol) |
| --- | --- | --- |
| 1 | C1-N2-C3-C4 -109°; N2-C3-C4-C5 -61°; C3-C4-C7-C8 76°; C4-C7-C8-F9 -62°; C1-N2-C11-N12 -160° | 0.00 |
| 2 | C1-N2-C3-C4 -105°; N2-C3-C4-C5 -60°; C3-C4-C7-C8 76°; C4-C7-C8-F9 -62°; C1-N2-C11-N12 11° | 3.32 |
| 3 | C1-N2-C3-C4 -107°; N2-C3-C4-C5 60°; C3-C4-C7-C8 -77°; C4-C7-C8-F9 -179°; C1-N2-C11-N12 -160° | 3.95 |
| 4 | C1-N2-C3-C4 106°; N2-C3-C4-C5 61°; C3-C4-C7-C8 -175°; C4-C7-C8-F9 -70°; C1-N2-C11-N12 161° | 4.21 |
| 5 | C1-N2-C3-C4 -102°; N2-C3-C4-C5 178°; C3-C4-C7-C8 172°; C4-C7-C8-F9 -177°; C1-N2-C11-N12 9° | 4.61 |